Calculated proton affinities of NC(=O)COCC(=O)O (gas phase, 298.15 K, from a machine-learned potential, ±2 kJ/mol):

ion formed	atom	proton affinity (kJ/mol)
NC(=[OH+])COCC(=O)O	O	913